Bonds broken and formed, calculated (isolated molecules, 298.15 K, bond dissociation enthalpies in kJ/mol, ±2 kJ/mol)

BrCC=Cc1cccs1 + hydrogen peroxide (OO) → water (O) + OC(=Cc1cccs1)CBr: ΔH -290.0 kJ/mol
  broken: H-C in BrCC=Cc1cccs1 451.9, O-O in hydrogen peroxide (OO) 209.5
  formed: H-O in water (O) 496.4, C-O in OC(=Cc1cccs1)CBr 455.0

CC(=O)CC(N)CN + water (O) → hydroxylamine (NO) + CC(=O)CC(C)N: ΔH 165.3 kJ/mol
  broken: N-C in CC(=O)CC(N)CN 362.7, O-H in water (O) 496.4
  formed: N-O in hydroxylamine (NO) 265.9, C-H in CC(=O)CC(C)N 427.9

C=CC(Cl)OC(C)=N + chloromethane (CCl) → C=C(C)C(Cl)OC(C)=N + hydrogen chloride (Cl): ΔH -48.3 kJ/mol
  broken: C-H in C=CC(Cl)OC(C)=N 459.4, C-Cl in chloromethane (CCl) 349.7
  formed: C-C in C=C(C)C(Cl)OC(C)=N 426.3, H-Cl in hydrogen chloride (Cl) 431.1

CC(=O)OCOCCCO + hydrogen ([H][H]) → methanol (CO) + CCOCOC(C)=O: ΔH -21.4 kJ/mol
  broken: C-C in CC(=O)OCOCCCO 375.5, H-H in hydrogen ([H][H]) 435.4
  formed: C-H in methanol (CO) 401.6, C-H in CCOCOC(C)=O 430.7